## Calculated isomers (isolated molecules, 298.15 K, ±1 kJ/mol)

### C19H28N2O2

| isomer | relative enthalpy (kJ/mol) |
| --- | --- |
| O=C(Nc1ccccc1)N[C@]1(CCO)CC[C@H]2CCCCC[C@H]21 | 0 |
| O=C(Nc1ccccc1)N[C@]1(CCO)CC[C@@H]2CCCCC[C@H]21 | 4 |
| O=C(Nc1ccccc1)N[C@]1(CCO)CC[C@H]2CCCCC[C@@H]21 | 7 |
| O=C(Nc1ccccc1)N[C@]1(CCO)CC[C@@H]2CCCCC[C@@H]21 | 7 |

### C10H7F3N2

| isomer | relative enthalpy (kJ/mol) |
| --- | --- |
| N#Cc1ccc(/C=N/CC(F)(F)F)cc1 | 0 |
| N#Cc1ccc(/C=N\CC(F)(F)F)cc1 | 25 |

### C6H11NO2

| isomer | relative enthalpy (kJ/mol) |
| --- | --- |
| CC[C@H]1CC[C@@H]1[N+](=O)[O-] | 0 |
| CC[C@H]1CC[C@H]1[N+](=O)[O-] | 5 |

### C14H17ClFN3S3

| isomer | relative enthalpy (kJ/mol) |
| --- | --- |
| CS[C@]12C[C@H](/C=N/c3nccc(Cl)c3F)S[C@H]1S[C@@H]2N(C)C | 0 |
| CS[C@]12C[C@@H](/C=N/c3nccc(Cl)c3F)S[C@H]1S[C@H]2N(C)C | 5 |
| CS[C@]12C[C@H](/C=N\c3nccc(Cl)c3F)S[C@H]1S[C@H]2N(C)C | 5 |
| CS[C@]12C[C@H](/C=N\c3nccc(Cl)c3F)S[C@H]1S[C@@H]2N(C)C | 12 |

### C13H15NO4

| isomer | relative enthalpy (kJ/mol) |
| --- | --- |
| O=C(O)[C@@H]1CC[C@@H](c2ccc([N+](=O)[O-])cc2)CC1 | 0 |
| O=C(O)[C@@H]1CC[C@H](c2ccc([N+](=O)[O-])cc2)CC1 | 1 |

### C4H7BO3

| isomer | relative enthalpy (kJ/mol) |
| --- | --- |
| O/C=C/C=C/B(O)O | 0 |
| O/C=C\C=C\B(O)O | 1 |
| O/C=C/C=C\B(O)O | 3 |
| O/C=C\C=C/B(O)O | 9 |

### C13H13N

| isomer | relative enthalpy (kJ/mol) |
| --- | --- |
| N#CC/C=C/[C@H]1C[C@H]1c1ccccc1 | 0 |
| N#CC/C=C/[C@H]1C[C@@H]1c1ccccc1 | 2 |
| N#CC/C=C\[C@H]1C[C@@H]1c1ccccc1 | 3 |
| N#CC/C=C\[C@H]1C[C@H]1c1ccccc1 | 5 |

### C8H14O5

| isomer | relative enthalpy (kJ/mol) |
| --- | --- |
| CC(=O)C[C@H](O)[C@H](O)COC(C)=O | 0 |
| CC(=O)C[C@H](O)[C@@H](O)COC(C)=O | 4 |